**Conformers of OCCc1ccnnn1 (calculated, gas phase, atoms numbered as in the SMILES, hydrogens last, ±0.4 kJ/mol)**

conformer: shape | ΔE (kJ/mol)
- 1: H10-O1-C2-C3 -66°; O1-C2-C3-C4 69°; C2-C3-C4-C5 162°; hydrogen bond O1-H···N9 2.12 Å | 0.0
- 2: H10-O1-C2-C3 -174°; O1-C2-C3-C4 64°; C2-C3-C4-C5 -89° | 5.1
- 3: H10-O1-C2-C3 85°; O1-C2-C3-C4 -64°; C2-C3-C4-C5 103° | 7.4
- 4: H10-O1-C2-C3 -71°; O1-C2-C3-C4 -178°; C2-C3-C4-C5 98° | 10.7
- 5: H10-O1-C2-C3 179°; O1-C2-C3-C4 180°; C2-C3-C4-C5 -179° | 11.8